Calculated positions (Å), displacements from the relaxed shape (Å), forces (eV/Å, ±0.009) and work on the way back, half of force times distance (eV), a distorted molecule. Atoms in the order of the SMILES, hydrogens last

# C(=C\c1ccco1)/c1cccc([C@H]2CO2)c1

{"atoms": ["C", "C", "C", "C", "C", "C", "O", "C", "C", "C", "C", "C", "C", "C", "O", "C", "H", "H", "H", "H", "H", "H", "H", "H", "H", "H", "H", "H"],
 "positions": [[0.18, -1.31, 0.08], [-1.06, -1.17, -0.33], [-1.95, -2.34, -0.71], [-3.21, -2.43, -1.1], [-3.43, -3.79, -1.4], [-2.26, -4.47, -1.15], [-1.29, -3.63, -0.7], [1.02, -0.13, 0.42], [2.31, -0.47, 0.87], [3.29, 0.54, 1.25], [2.74, 1.87, 1.27], [1.45, 2.19, 0.8], [0.93, 3.58, 0.85], [0.37, 4.21, -0.43], [-0.39, 3.83, 0.68], [0.58, 1.24, 0.35], [0.59, -2.31, 0.01], [-1.62, -0.19, -0.37], [-3.94, -1.58, -1.23], [-4.35, -4.26, -1.73], [-2.05, -5.49, -1.14], [2.68, -1.42, 0.94], [4.24, 0.36, 1.65], [3.35, 2.67, 1.62], [1.47, 4.31, 1.51], [0.48, 5.19, -0.68], [0.34, 3.51, -1.31], [-0.39, 1.46, 0.15]],
 "displacements": [[-0.01, -0.02, 0.05], [0.04, 0.04, 0.02], [-0.05, -0.01, 0.03], [0.0, 0.0, 0.02], [0.03, 0.02, -0.02], [0.03, -0.02, -0.01], [0.04, -0.06, 0.04], [-0.02, 0.04, -0.02], [-0.03, -0.04, 0.01], [0.11, -0.05, -0.03], [0.01, -0.04, 0.01], [0.01, 0.0, -0.03], [-0.04, -0.02, 0.07], [-0.01, 0.03, 0.0], [0.04, 0.01, -0.01], [-0.02, 0.08, -0.07], [-0.07, -0.05, -0.03], [0.0, 0.07, 0.0], [-0.04, 0.03, -0.02], [0.02, 0.01, -0.02], [-0.07, -0.01, 0.05], [-0.01, 0.04, 0.06], [0.06, -0.01, 0.04], [-0.03, -0.04, 0.03], [-0.01, 0.03, 0.05], [0.02, -0.05, -0.06], [0.07, -0.03, -0.01], [0.01, 0.05, 0.04]],
 "forces": [[0.67, 0.99, -0.32], [-3.66, -0.66, -0.77], [4.26, 0.88, 1.31], [-1.82, 1.32, -0.65], [-0.11, -2.12, -0.32], [-1.11, 1.64, 0.26], [-1.74, 1.73, -0.45], [0.54, -0.71, 0.22], [1.35, 4.52, 0.18], [-5.32, 1.61, -0.84], [0.97, -1.32, -0.38], [0.2, 0.56, 0.6], [2.6, 1.81, -0.79], [1.05, -3.72, 0.05], [-2.41, -0.01, 0.32], [2.8, -3.37, 0.98], [0.38, 0.22, 0.39], [0.82, -1.11, 0.08], [1.05, -1.1, 0.27], [0.37, 0.29, 0.12], [0.37, -1.1, -0.13], [0.31, -3.01, -0.06], [1.22, -0.53, 0.31], [0.28, 0.37, 0.17], [-0.5, -0.87, -0.42], [0.1, 2.49, -0.09], [-0.17, 0.51, 0.8], [-2.49, 0.7, -0.81]],
 "work": [[0.02], [0.09], [0.09], [0.01], [0.02], [0.03], [0.1], [0.02], [0.11], [0.32], [-0.03], [0.01], [0.1], [0.06], [0.05], [0.2], [0.02], [0.04], [0.04], [0.0], [0.01], [0.06], [-0.05], [0.01], [0.02], [0.06], [0.02], [0.01]]}

Sum of the work: 1.44 eV. Energy above the relaxed shape: 1.45 eV